Proton affinities (calculated, isolated molecules, 298.15 K, ±0.02 eV):

FC(F)(F)c1cncs1:

ion formed: atom; proton affinity (eV)
FC(F)(F)c1c[nH+]cs1: N; 8.945

FC(F)c1cncs1:

FC(F)c1c[nH+]cs1: N; 9.091